## Bond dissociation enthalpy by substituent, calculated (gas phase, 298.15 K, ±2 kJ/mol)

substituent,molecule,product,bond dissociation enthalpy (kJ/mol)
amino,CC(=O)CCC(N)=O,CC(=O)C[CH]C(N)=O + [H],401
hydroxymethyl,CC(=O)CCC(=O)CO,CC(=O)C[CH]C(=O)CO + [H],393
hydroxy,CC(=O)CCC(=O)O,CC(=O)C[CH]C(=O)O + [H],400
fluoro,CC(=O)CCC(=O)F,CC(=O)C[CH]C(=O)F + [H],399
methoxy,COC(=O)CCC(C)=O,COC(=O)[CH]CC(C)=O + [H],401
chloro,CC(=O)CCC(=O)Cl,CC(=O)C[CH]C(=O)Cl + [H],396
dimethylamino,CC(=O)CCC(=O)N(C)C,CC(=O)C[CH]C(=O)N(C)C + [H],403
4-cyanophenyl,CC(=O)CCC(=O)c1ccc(C#N)cc1,CC(=O)C[CH]C(=O)c1ccc(C#N)cc1 + [H],390
formyl,CC(=O)CCC(=O)C=O,CC(=O)C[CH]C(=O)C=O + [H],386
carboxy,CC(=O)CCC(=O)C(=O)O,CC(=O)C[CH]C(=O)C(=O)O + [H],386
dimethylphosphino,CC(=O)CCC(=O)P(C)C,CC(=O)C[CH]C(=O)P(C)C + [H],393
H,CC(=O)CCC=O,CC(=O)C[CH]C=O + [H],386

substituent	molecule	product	bond dissociation enthalpy (kJ/mol)
diazomethyl	[N-]=[N+]=Cc1ncccc1C(N)=O	[N-]=[N+]=Cc1ncc[c]c1C(N)=O + [H]	460
formyl	NC(=O)c1cccnc1C=O	NC(=O)c1[c]ccnc1C=O + [H]	481
azido	[N-]=[N+]=Nc1ncccc1C(N)=O	[N-]=[N+]=Nc1ncc[c]c1C(N)=O + [H]	483
dimethylamino	CN(C)c1ncccc1C(N)=O	CN(C)c1ncc[c]c1C(N)=O + [H]	475
tert-butyl	CC(C)(C)c1ncccc1C(N)=O	CC(C)(C)c1ncc[c]c1C(N)=O + [H]	467
cyano	N#Cc1ncccc1C(N)=O	N#Cc1ncc[c]c1C(N)=O + [H]	483
phenyl	NC(=O)c1cccnc1-c1ccccc1	NC(=O)c1[c]ccnc1-c1ccccc1 + [H]	476
fluoro	NC(=O)c1cccnc1F	NC(=O)c1[c]ccnc1F + [H]	484
dimethoxyphosphoryloxy	COP(=O)(OC)Oc1ncccc1C(N)=O	COP(=O)(OC)Oc1ncc[c]c1C(N)=O + [H]	479
H	3-carbamoylpyridine, NC(=O)c1cccnc1	NC(=O)c1[c]ccnc1 + [H]	464
hydroxy	NC(=O)c1cccnc1O	NC(=O)c1[c]ccnc1O + [H]	461
oxiranyl	NC(=O)c1cccnc1C1CO1	NC(=O)c1[c]ccnc1C1CO1 + [H]	476

substituent,molecule,product,bond dissociation enthalpy (kJ/mol)
benzyl,CC(=O)OCOC(=O)C(N)Cc1ccccc1,CC(=O)OCOC(=O)[C](N)Cc1ccccc1 + [H],332
carbamoyl,CC(=O)OCOC(=O)C(N)C(N)=O,CC(=O)OCOC(=O)[C](N)C(N)=O + [H],301
methoxycarbonyl,COC(=O)C(N)C(=O)OCOC(C)=O,COC(=O)[C](N)C(=O)OCOC(C)=O + [H],317
acetyl,CC(=O)OCOC(=O)C(N)C(C)=O,CC(=O)OCOC(=O)[C](N)C(C)=O + [H],298
tert-butyl,CC(=O)OCOC(=O)C(N)C(C)(C)C,CC(=O)OCOC(=O)[C](N)C(C)(C)C + [H],331
amino,CC(=O)OCOC(=O)C(N)N,CC(=O)OCOC(=O)[C](N)N + [H],310
mercapto,CC(=O)OCOC(=O)C(N)S,CC(=O)OCOC(=O)[C](N)S + [H],332
trifluoromethyl,CC(=O)OCOC(=O)C(N)C(F)(F)F,CC(=O)OCOC(=O)[C](N)C(F)(F)F + [H],345
methylsulfonyl,CC(=O)OCOC(=O)C(N)S(C)(=O)=O,CC(=O)OCOC(=O)[C](N)S(C)(=O)=O + [H],338
chloro,CC(=O)OCOC(=O)C(N)Cl,CC(=O)OCOC(=O)[C](N)Cl + [H],351
vinyl,C=CC(N)C(=O)OCOC(C)=O,C=C[C](N)C(=O)OCOC(C)=O + [H],298
dimethylamino,CC(=O)OCOC(=O)C(N)N(C)C,CC(=O)OCOC(=O)[C](N)N(C)C + [H],325